**Conformers (calculated, isolated molecules, atoms numbered as in the SMILES, hydrogens last, ±0.4 kJ/mol)**

COC(=O)[C@H]1CC[C@H]1Oc1ccn(C(F)(F)F)c1:

{"conformer": "1", "shape": "C1-O2-C3-O4 -4°; O2-C3-C5-C6 170°; C7-C8-O9-C10 -174°; C8-O9-C10-C11 174°; C12-N13-C14-F15 36°", "energy_above_the_lowest_kj_per_mol": 0.00}
{"conformer": "2", "shape": "C1-O2-C3-O4 -3°; O2-C3-C5-C6 165°; C7-C8-O9-C10 -74°; C8-O9-C10-C11 -180°; C12-N13-C14-F15 -158°", "energy_above_the_lowest_kj_per_mol": 3.05}
{"conformer": "3", "shape": "C1-O2-C3-O4 -4°; O2-C3-C5-C6 172°; C7-C8-O9-C10 -175°; C8-O9-C10-C11 -3°; C12-N13-C14-F15 34°", "energy_above_the_lowest_kj_per_mol": 4.81}
{"conformer": "4", "shape": "C1-O2-C3-O4 3°; O2-C3-C5-C6 -27°; C7-C8-O9-C10 -176°; C8-O9-C10-C11 173°; C12-N13-C14-F15 38°", "energy_above_the_lowest_kj_per_mol": 6.15}
{"conformer": "5", "shape": "C1-O2-C3-O4 -3°; O2-C3-C5-C6 -175°; C7-C8-O9-C10 -78°; C8-O9-C10-C11 -179°; C12-N13-C14-F15 -84°", "energy_above_the_lowest_kj_per_mol": 6.49}

COC(=O)[C@H]1CC[C@@H]1Oc1ccn(C(F)(F)F)c1:

{"conformer": "1", "shape": "C1-O2-C3-O4 -2°; O2-C3-C5-C6 125°; C7-C8-O9-C10 -179°; C8-O9-C10-C11 173°; C12-N13-C14-F15 37°", "energy_above_the_lowest_kj_per_mol": 0.00}
{"conformer": "2", "shape": "C1-O2-C3-O4 -1°; O2-C3-C5-C6 124°; C7-C8-O9-C10 -176°; C8-O9-C10-C11 -17°; C12-N13-C14-F15 35°", "energy_above_the_lowest_kj_per_mol": 7.80}
{"conformer": "3", "shape": "C1-O2-C3-O4 0°; O2-C3-C5-C6 178°; C7-C8-O9-C10 -174°; C8-O9-C10-C11 -176°; C12-N13-C14-F15 37°", "energy_above_the_lowest_kj_per_mol": 9.74}
{"conformer": "4", "shape": "C1-O2-C3-O4 0°; O2-C3-C5-C6 -68°; C7-C8-O9-C10 76°; C8-O9-C10-C11 178°; C12-N13-C14-F15 -158°", "energy_above_the_lowest_kj_per_mol": 12.20}
{"conformer": "5", "shape": "C1-O2-C3-O4 0°; O2-C3-C5-C6 127°; C7-C8-O9-C10 79°; C8-O9-C10-C11 -3°; C12-N13-C14-F15 35°", "energy_above_the_lowest_kj_per_mol": 13.90}

O=C(O)CC=C=COc1ccccc1:

{"conformer": "1", "shape": "O1-C2-O3-H15 2°; O1-C2-C4-C5 -121°; C2-C4-C5-C6 104°; C6-C7-O8-C9 5°; C7-O8-C9-C10 -118°", "energy_above_the_lowest_kj_per_mol": 0.00}
{"conformer": "2", "shape": "O1-C2-O3-H15 -2°; O1-C2-C4-C5 124°; C2-C4-C5-C6 -103°; C6-C7-O8-C9 -5°; C7-O8-C9-C10 118°", "energy_above_the_lowest_kj_per_mol": 0.04}
{"conformer": "3", "shape": "O1-C2-O3-H15 0°; O1-C2-C4-C5 -10°; C2-C4-C5-C6 -132°; C6-C7-O8-C9 -144°; C7-O8-C9-C10 -156°", "energy_above_the_lowest_kj_per_mol": 3.68}

C#CC[C@H]1CCCC1=O:

{"conformer": "1", "shape": "C2-C3-C4-C5 64°", "energy_above_the_lowest_kj_per_mol": 0.00}
{"conformer": "2", "shape": "C2-C3-C4-C5 -56°", "energy_above_the_lowest_kj_per_mol": 0.39}
{"conformer": "3", "shape": "C2-C3-C4-C5 67°", "energy_above_the_lowest_kj_per_mol": 4.13}
{"conformer": "4", "shape": "C2-C3-C4-C5 -52°", "energy_above_the_lowest_kj_per_mol": 5.32}
{"conformer": "5", "shape": "C2-C3-C4-C5 164°", "energy_above_the_lowest_kj_per_mol": 10.41}

19
C#CC[C@H]1CCCC1=O conformer 1, 0.00 kJ/mol
C 2.330 -0.611 2.754
C 1.603 -0.992 1.871
C 0.709 -1.413 0.795
C -0.226 -0.294 0.358
C 0.415 0.942 -0.268
C -0.737 1.584 -1.052
C -1.464 0.391 -1.674
C -1.219 -0.754 -0.704
O -1.703 -1.858 -0.771
H 2.973 -0.288 3.534
H 1.303 -1.741 -0.061
H 0.115 -2.270 1.114
H -0.830 0.023 1.217
H 1.206 0.629 -0.956
H 0.860 1.607 0.468
H -0.395 2.305 -1.790
H -1.400 2.106 -0.361
H -1.010 0.103 -2.625
H -2.528 0.530 -1.850

19
C#CC[C@H]1CCCC1=O conformer 2, 0.39 kJ/mol
C 0.950 -2.854 0.673
C 0.603 -1.832 1.210
C 0.169 -0.578 1.824
C -0.160 0.490 0.782
C 0.938 0.854 -0.216
C 0.168 1.401 -1.426
C -1.037 0.468 -1.536
C -1.341 0.082 -0.100
O -2.341 -0.460 0.299
H 1.245 -3.766 0.215
H 0.948 -0.215 2.496
H -0.723 -0.767 2.421
H -0.484 1.393 1.310
H 1.659 1.562 0.187
H 1.476 -0.052 -0.503
H -0.167 2.420 -1.222
H 0.772 1.426 -2.330
H -1.914 0.880 -2.027
H -0.763 -0.455 -2.054

19
C#CC[C@H]1CCCC1=O conformer 3, 4.13 kJ/mol
C 1.431 1.046 -3.110
C 0.656 0.453 -2.402
C -0.257 -0.262 -1.515
C 0.408 -0.625 -0.178
C 0.747 0.593 0.684
C -0.520 0.834 1.519
C -0.989 -0.576 1.872
C -0.605 -1.405 0.659
O -1.045 -2.491 0.370
H 2.108 1.561 -3.745
H -1.140 0.357 -1.338
H -0.602 -1.178 -1.995
H 1.270 -1.258 -0.387
H 1.040 1.455 0.088
H 1.577 0.351 1.350
H -0.334 1.455 2.392
H -1.277 1.338 0.915
H -0.421 -0.966 2.721
H -2.046 -0.685 2.100

19
C#CC[C@H]1CCCC1=O conformer 4, 5.32 kJ/mol
C 1.733 -1.021 -2.048
C 0.619 -0.583 -1.898
C -0.729 -0.051 -1.705
C -1.048 0.284 -0.243
C -0.791 -0.846 0.764
C 0.535 -0.489 1.459
C 0.527 1.036 1.521
C -0.175 1.445 0.242
O -0.064 2.498 -0.334
H 2.713 -1.400 -2.193
H -0.841 0.857 -2.299
H -1.452 -0.779 -2.073
H -2.085 0.625 -0.215
H -1.595 -0.871 1.501
H -0.752 -1.824 0.286
H 1.370 -0.825 0.845
H 0.626 -0.954 2.438
H -0.092 1.386 2.353
H 1.501 1.511 1.601

NN1C=CNC=C1:

{"conformer": "1", "shape": "H8-N1-N2-C3 157°", "energy_above_the_lowest_kj_per_mol": 0.00}
{"conformer": "2", "shape": "H8-N1-N2-C3 -66°", "energy_above_the_lowest_kj_per_mol": 22.75}

14
NN1C=CNC=C1 conformer 1, 0.00 kJ/mol
N -0.181 0.313 -2.133
N -0.598 0.567 -0.782
C -1.130 -0.631 -0.230
C -0.617 -1.239 0.844
N 0.530 -0.766 1.497
C 0.951 0.504 1.096
C 0.435 1.123 0.028
H -0.177 1.202 -2.617
H 0.774 -0.044 -2.127
H -1.988 -1.031 -0.745
H -1.068 -2.130 1.252
H 0.571 -0.942 2.485
H 1.715 0.971 1.697
H 0.782 2.102 -0.265

14
NN1C=CNC=C1 conformer 2, 22.75 kJ/mol
N 1.122 -0.241 1.879
N 0.818 0.289 0.540
C -0.445 0.944 0.579
C -1.320 0.879 -0.425
N -1.055 0.131 -1.590
C -0.067 -0.856 -1.398
C 0.805 -0.788 -0.392
H 1.234 0.591 2.452
H 2.071 -0.596 1.793
H -0.629 1.559 1.445
H -2.235 1.447 -0.409
H -1.882 -0.206 -2.054
H -0.009 -1.636 -2.139
H 1.591 -1.516 -0.280

NNc1cccc(N)c1:

{"conformer": "1", "shape": "H10-N1-N2-C3 84°; N1-N2-C3-C4 157°; C6-C7-N8-H16 155°", "energy_above_the_lowest_kj_per_mol": 0.00}
{"conformer": "2", "shape": "H10-N1-N2-C3 -84°; N1-N2-C3-C4 24°; C6-C7-N8-H16 156°", "energy_above_the_lowest_kj_per_mol": 0.05}
{"conformer": "3", "shape": "H10-N1-N2-C3 -90°; N1-N2-C3-C4 159°; C6-C7-N8-H16 28°", "energy_above_the_lowest_kj_per_mol": 4.39}
{"conformer": "4", "shape": "H10-N1-N2-C3 -91°; N1-N2-C3-C4 160°; C6-C7-N8-H16 -28°", "energy_above_the_lowest_kj_per_mol": 4.80}
{"conformer": "5", "shape": "H10-N1-N2-C3 -91°; N1-N2-C3-C4 -22°; C6-C7-N8-H16 -154°", "energy_above_the_lowest_kj_per_mol": 6.32}

18
NNc1cccc(N)c1 conformer 1, 0.00 kJ/mol
N 1.292 1.240 -2.453
N -0.004 1.276 -1.900
C -0.251 0.657 -0.671
C -1.342 1.090 0.094
C -1.632 0.452 1.287
C -0.860 -0.611 1.744
C 0.225 -1.043 0.986
N 1.050 -2.072 1.449
C 0.528 -0.405 -0.220
H 1.400 0.372 -2.958
H 1.990 1.259 -1.716
H -0.370 2.212 -1.948
H -1.950 1.913 -0.256
H -2.473 0.788 1.877
H -1.092 -1.097 2.682
H 1.528 -2.575 0.720
H 0.595 -2.703 2.086
H 1.370 -0.752 -0.803

18
NNc1cccc(N)c1 conformer 2, 0.05 kJ/mol
N -1.127 1.394 -2.679
N -0.985 1.526 -1.283
C -0.303 0.541 -0.562
C 0.650 -0.283 -1.159
C 1.335 -1.206 -0.373
C 1.089 -1.325 0.984
C 0.133 -0.498 1.585
N -0.169 -0.643 2.941
C -0.557 0.425 0.808
H -0.290 1.753 -3.118
H -1.211 0.413 -2.932
H -1.870 1.773 -0.873
H 0.870 -0.200 -2.213
H 2.077 -1.843 -0.834
H 1.624 -2.052 1.581
H -0.551 0.183 3.370
H 0.586 -1.021 3.488
H -1.301 1.065 1.268

18
NNc1cccc(N)c1 conformer 3, 4.39 kJ/mol
N 1.184 0.049 -2.656
N -0.126 0.298 -2.187
C -0.292 0.249 -0.795
C -1.392 0.904 -0.232
C -1.612 0.811 1.133
C -0.759 0.081 1.951
C 0.337 -0.571 1.387
N 1.243 -1.261 2.200
C 0.570 -0.483 0.014
H 1.719 0.908 -2.718
H 1.116 -0.359 -3.576
H -0.548 1.126 -2.580
H -2.064 1.473 -0.861
H -2.461 1.319 1.570
H -0.934 0.024 3.017
H 0.838 -1.617 3.049
H 1.762 -1.975 1.717
H 1.421 -0.977 -0.432

18
NNc1cccc(N)c1 conformer 4, 4.80 kJ/mol
N -1.574 0.205 2.431
N -0.184 0.275 2.190
C 0.210 0.170 0.847
C 1.471 0.652 0.485
C 1.907 0.498 -0.822
C 1.112 -0.123 -1.777
C -0.149 -0.597 -1.414
N -0.942 -1.275 -2.344
C -0.598 -0.448 -0.101
H -1.994 1.127 2.419
H -1.714 -0.204 3.343
H 0.274 1.047 2.652
H 2.100 1.132 1.223
H 2.883 0.869 -1.103
H 1.464 -0.244 -2.792
H -0.770 -1.010 -3.299
H -1.926 -1.257 -2.132
H -1.570 -0.815 0.192